Computed electron affinities of radicals (isolated molecules, 298.15 K, from a machine-learned potential, ±0.018 eV):

radical: anion; electron affinity (eV)
[NH]c1ccnc(Br)c1: [NH-]c1ccnc(Br)c1; 2.684
C[N]C(=O)CO: C[N-]C(=O)CO; 3.019
CNC(=O)[CH]O: CNC(=O)[CH-]O; 1.006
CNC(=O)C[O]: CNC(=O)C[O-]; 2.540
CC(C)CC=N[CH]C=O: CC(C)CC=N[CH-]C=O; 1.983
C=C(C)[S]: C=C(C)[S-]; 2.158
CSCOC(=O)[CH]F: CSCOC(=O)[CH-]F; 1.973